## Reaction energies, calculated (isolated molecules, 298.15 K, ±2 to 5 kJ/mol)

reaction                                                                                                       type                                             ΔH (kJ/mol)  ΔG (kJ/mol)  log10 K
C#Cc1ccc(CC)cc1 + ClCl → C#Cc1ccc(CC)cc1Cl + Cl                                                                chlorination of the aromatic ring                -119.3       -116.8       20.5
CPc1ccc(F)cc1 + ClCl → CPc1ccc(F)c(Cl)c1 + Cl                                                                  chlorination of the aromatic ring                -111.4       -109.0       19.1
NC1CCC(Br)C1 + N → NC1CCC(N)C1 + Br                                                                            exchange of bromine for amino                    22.9         26.1         -4.6
C=Cc1ccnc(C(=O)OC)n1 + O → C=Cc1ccnc(C(=O)O)n1 + CO                                                            hydrolysis of the C(=O)-O bond                   10.2         5.9          -1.0
COOC(=O)Cc1ccccc1 + ClCl → COOC(=O)Cc1cccc(Cl)c1 + Cl                                                          chlorination of the aromatic ring                -122.4       -119.5       20.9
N#CCc1cccc(CC(N)(c2ccccc2)N(O)CCO)c1 + O[N+](=O)[O-] → N#CCc1cc(CC(N)(c2ccccc2)N(O)CCO)cc([N+](=O)[O-])c1 + O  nitration of the aromatic ring with nitric acid  -111.6       -111.6       19.6